**Calculated conformers (isolated molecules, atoms numbered as in the SMILES, hydrogens last, from a machine-learned potential, ±0.1 kcal/mol)**

N#CC[C@@H](Br)CCF

conformer: shape | energy above the lowest (kcal/mol)
- 1: C2-C3-C4-Br5 176°; C3-C4-C6-C7 175°; C4-C6-C7-F8 -60° | 0.00
- 2: C2-C3-C4-Br5 -72°; C3-C4-C6-C7 55°; C4-C6-C7-F8 53° | 0.61
- 3: C2-C3-C4-Br5 62°; C3-C4-C6-C7 173°; C4-C6-C7-F8 -61° | 0.94
- 4: C2-C3-C4-Br5 174°; C3-C4-C6-C7 175°; C4-C6-C7-F8 -176° | 1.28
- 5: C2-C3-C4-Br5 -68°; C3-C4-C6-C7 70°; C4-C6-C7-F8 -67° | 1.46

N#CC[C@@H](Br)CCl

- 1: C2-C3-C4-Br5 -66°; C3-C4-C6-Cl7 63° | 0.00
- 2: C2-C3-C4-Br5 65°; C3-C4-C6-Cl7 66° | 0.67
- 3: C2-C3-C4-Br5 176°; C3-C4-C6-Cl7 -56° | 0.89
- 4: C2-C3-C4-Br5 175°; C3-C4-C6-Cl7 174° | 1.84
- 5: C2-C3-C4-Br5 66°; C3-C4-C6-Cl7 -55° | 2.25